## Reaction enthalpies from bond strengths, computed (gas phase, 298.15 K, bond dissociation enthalpies in kJ/mol, ±2 kJ/mol)

C=CC=NC1CO1 + Cl (hydrogen chloride) → C=CC=NC1OC1Cl + [H][H] (hydrogen): ΔH 59 kJ/mol
  broken: C-H in C=CC=NC1CO1 435, Cl-H in Cl (hydrogen chloride) 431
  formed: C-Cl in C=CC=NC1OC1Cl 372, H-H in [H][H] (hydrogen) 435

CSCCC(C)C(N)=O + O (water) → CC(O)C(N)=O + CCSC: ΔH 46 kJ/mol
  broken: C-C in CSCCC(C)C(N)=O 350, O-H in O (water) 496
  formed: C-O in CC(O)C(N)=O 380, C-H in CCSC 420

C=CC1CC(C)OC1=O + BrBr (bromine) → CBr (bromomethane) + C=CC1CC(Br)OC1=O: ΔH -13 kJ/mol
  broken: C-C in C=CC1CC(C)OC1=O 378, Br-Br in BrBr (bromine) 192
  formed: C-Br in CBr (bromomethane) 294, C-Br in C=CC1CC(Br)OC1=O 289